Conformers, calculated (isolated molecules, atoms numbered as in the SMILES, hydrogens last, from a machine-learned potential, ±0.1 kcal/mol)

**N#CC[C@H](NC=O)C(=O)O**

| conformer | shape | energy above the lowest (kcal/mol) |
| --- | --- | --- |
| 1 | C2-C3-C4-N5 64°; C3-C4-N5-C6 73°; C4-N5-C6-O7 -3°; C3-C4-C8-O9 126°; C4-C8-O10-H16 179° | 0.00 |
| 2 | C2-C3-C4-N5 -55°; C3-C4-N5-C6 160°; C4-N5-C6-O7 10°; C3-C4-C8-O9 3°; C4-C8-O10-H16 -3°; hydrogen bond O10-H···O7 1.75 Å | 1.58 |
| 3 | C2-C3-C4-N5 -174°; C3-C4-N5-C6 74°; C4-N5-C6-O7 -3°; C3-C4-C8-O9 105°; C4-C8-O10-H16 177° | 1.97 |
| 4 | C2-C3-C4-N5 -57°; C3-C4-N5-C6 -56°; C4-N5-C6-O7 -10°; C3-C4-C8-O9 -102°; C4-C8-O10-H16 2°; hydrogen bond O10-H···O7 1.70 Å | 2.95 |

**CO[C@H]1Cc2ccc(C#N)nc2C1**

| conformer | shape | energy above the lowest (kcal/mol) |
| --- | --- | --- |
| 1 | C1-O2-C3-C4 169° | 0.00 |
| 2 | C1-O2-C3-C4 173° | 0.12 |
| 3 | C1-O2-C3-C4 79° | 0.33 |
| 4 | C1-O2-C3-C4 70° | 0.43 |
| 5 | C1-O2-C3-C4 -60° | 1.66 |

**OCC[C@H]1CC[C@H]1F**

| conformer | shape | energy above the lowest (kcal/mol) |
| --- | --- | --- |
| 1 | H9-O1-C2-C3 43°; O1-C2-C3-C4 55°; C2-C3-C4-C5 -177° | 0.00 |
| 2 | H9-O1-C2-C3 176°; O1-C2-C3-C4 -64°; C2-C3-C4-C5 -179° | 0.10 |
| 3 | H9-O1-C2-C3 -178°; O1-C2-C3-C4 -63°; C2-C3-C4-C5 86° | 0.61 |
| 4 | H9-O1-C2-C3 81°; O1-C2-C3-C4 -65°; C2-C3-C4-C5 -178° | 0.81 |
| 5 | H9-O1-C2-C3 180°; O1-C2-C3-C4 -178°; C2-C3-C4-C5 79° | 0.86 |

**OCC[C@H]1CC[C@@H]1F**

| conformer | shape | energy above the lowest (kcal/mol) |
| --- | --- | --- |
| 1 | H9-O1-C2-C3 -72°; O1-C2-C3-C4 66°; C2-C3-C4-C5 -175° | 0.00 |
| 2 | H9-O1-C2-C3 79°; O1-C2-C3-C4 -54°; C2-C3-C4-C5 -160° | 0.95 |
| 3 | H9-O1-C2-C3 171°; O1-C2-C3-C4 -67°; C2-C3-C4-C5 -176° | 1.63 |
| 4 | H9-O1-C2-C3 -179°; O1-C2-C3-C4 178°; C2-C3-C4-C5 -173° | 1.78 |
| 5 | H9-O1-C2-C3 -177°; O1-C2-C3-C4 -63°; C2-C3-C4-C5 74° | 1.87 |

**NC1=CCC[C@H]1CO**

| conformer | shape | energy above the lowest (kcal/mol) |
| --- | --- | --- |
| 1 | H9-N1-C2-C3 16°; C5-C6-C7-O8 177°; C6-C7-O8-H19 -54° | 0.00 |
| 2 | H9-N1-C2-C3 18°; C5-C6-C7-O8 64°; C6-C7-O8-H19 62° | 0.87 |
| 3 | H9-N1-C2-C3 -22°; C5-C6-C7-O8 -175°; C6-C7-O8-H19 178°; hydrogen bond N1-H···O8 2.15 Å | 1.13 |
| 4 | H9-N1-C2-C3 -145°; C5-C6-C7-O8 179°; C6-C7-O8-H19 -178°; hydrogen bond N1-H···O8 2.23 Å | 1.28 |
| 5 | H9-N1-C2-C3 -16°; C5-C6-C7-O8 59°; C6-C7-O8-H19 33° | 1.93 |

**COc1nc([Si@](CF)(CS(C)(=O)=O)[C@@H](NCC(F)F)N(C)C)n[nH]1**

| conformer | shape | energy above the lowest (kcal/mol) |
| --- | --- | --- |
| 1 | C1-O2-C3-N4 0°; N4-C5-Si6-C7 126°; C5-Si6-C7-F8 -58°; C5-Si6-C9-S10 -172°; Si6-C9-S10-C11 97°; hydrogen bond N15-H···N23 2.28 Å | 0.00 |
| 2 | C1-O2-C3-N4 3°; N4-C5-Si6-C7 30°; C5-Si6-C7-F8 -177°; C5-Si6-C9-S10 43°; Si6-C9-S10-C11 171° | 0.26 |
| 3 | C1-O2-C3-N4 -4°; N4-C5-Si6-C7 -153°; C5-Si6-C7-F8 93°; C5-Si6-C9-S10 -59°; Si6-C9-S10-C11 -175° | 0.29 |
| 4 | C1-O2-C3-N4 -6°; N4-C5-Si6-C7 -76°; C5-Si6-C7-F8 155°; C5-Si6-C9-S10 104°; Si6-C9-S10-C11 -68° | 2.24 |
| 5 | C1-O2-C3-N4 2°; N4-C5-Si6-C7 -165°; C5-Si6-C7-F8 88°; C5-Si6-C9-S10 -83°; Si6-C9-S10-C11 57° | 2.56 |